## Computed bond strengths (gas phase, 298.15 K, some bonds left out, machine-learned potential, ±2 kJ/mol)

### NC(O)C(=O)OCS

bond: radicals formed; bond dissociation enthalpy (kJ/mol)
O-H: NC([O])C(=O)OCS + hydrogen atom, [H]; 455
N-H: [NH]C(O)C(=O)OCS + hydrogen atom, [H]; 430
C-O: NC(O)[C]=O + [O]CS; 421
C-H: NC(O)C(=O)O[CH]S + hydrogen atom, [H]; 406
C-C: N[CH]O + O=[C]OCS; 371
S-H: NC(O)C(=O)OC[S] + hydrogen atom, [H]; 367
C-O: N[CH]C(=O)OCS + hydroxyl radical, [OH]; 331
C-H: N[C](O)C(=O)OCS + hydrogen atom, [H]; 322
C-N: amino radical, [NH2] + O=C([CH]O)OCS; 314
C-S: [CH2]OC(=O)C(N)O + sulfanyl radical, [SH]; 312

### NC(S)C(=O)OCBr

N-H: [NH]C(S)C(=O)OCBr + hydrogen atom, [H]; 423
C-H: NC(S)C(=O)O[CH]Br + hydrogen atom, [H]; 410
C-O: NC(S)[C]=O + [O]CBr; 399
S-H: NC([S])C(=O)OCBr + hydrogen atom, [H]; 368
C-C: N[CH]S + O=[C]OCBr; 343
C-H: N[C](S)C(=O)OCBr + hydrogen atom, [H]; 328
C-N: amino radical, [NH2] + O=C([CH]S)OCBr; 293
C-Br: [CH2]OC(=O)C(N)S + bromine atom, [Br]; 281
C-S: N[CH]C(=O)OCBr + sulfanyl radical, [SH]; 220

### NC(S)C(=O)OCF

C-F: [CH2]OC(=O)C(N)S + fluorine atom, [F]; 484
C-H: NC(S)C(=O)O[CH]F + hydrogen atom, [H]; 426
N-H: [NH]C(S)C(=O)OCF + hydrogen atom, [H]; 426
C-O: NC(S)[C]=O + [O]CF; 397
S-H: NC([S])C(=O)OCF + hydrogen atom, [H]; 369
C-C: N[CH]S + O=[C]OCF; 345
C-H: N[C](S)C(=O)OCF + hydrogen atom, [H]; 326
C-N: amino radical, [NH2] + O=C([CH]S)OCF; 300
C-S: N[CH]C(=O)OCF + sulfanyl radical, [SH]; 227

### NC(S)C(=O)OCO

O-H: NC(S)C(=O)OC[O] + hydrogen atom, [H]; 449
N-H: [NH]C(S)C(=O)OCO + hydrogen atom, [H]; 425
C-O: [CH2]OC(=O)C(N)S + hydroxyl radical, [OH]; 424
C-H: NC(S)C(=O)O[CH]O + hydrogen atom, [H]; 421
C-O: NC(S)[C]=O + [O]CO; 417
S-H: NC([S])C(=O)OCO + hydrogen atom, [H]; 369
C-C: N[CH]S + O=[C]OCO; 349
C-H: N[C](S)C(=O)OCO + hydrogen atom, [H]; 326
C-N: amino radical, [NH2] + O=C([CH]S)OCO; 300
C-S: N[CH]C(=O)OCO + sulfanyl radical, [SH]; 228

### NCC(N)C(=O)OCO

O-H: NCC(N)C(=O)OC[O] + hydrogen atom, [H]; 448
N-H: [NH]C(CN)C(=O)OCO + hydrogen atom, [H]; 430
C-O: [CH2]OC(=O)C(N)CN + hydroxyl radical, [OH]; 421
N-H: [NH]CC(N)C(=O)OCO + hydrogen atom, [H]; 421
C-H: NCC(N)C(=O)O[CH]O + hydrogen atom, [H]; 411
C-O: NCC(N)[C]=O + [O]CO; 409
C-H: N[CH]C(N)C(=O)OCO + hydrogen atom, [H]; 381
C-N: amino radical, [NH2] + [CH2]C(N)C(=O)OCO; 365
C-C: N[CH]CN + O=[C]OCO; 361
C-N: NC[CH]C(=O)OCO + amino radical, [NH2]; 340
C-H: NC[C](N)C(=O)OCO + hydrogen atom, [H]; 326
C-C: [CH2]N + N[CH]C(=O)OCO; 267

### NCCOC(=O)C(N)F

N-H: [NH]C(F)C(=O)OCCN + hydrogen atom, [H]; 443
N-H: [NH]CCOC(=O)C(N)F + hydrogen atom, [H]; 423
C-O: NCC[O] + NC(F)[C]=O; 421
C-H: NC[CH]OC(=O)C(N)F + hydrogen atom, [H]; 413
C-F: N[CH]C(=O)OCCN + fluorine atom, [F]; 411
C-O: [CH2]CN + NC(F)C([O])=O; 390
C-H: N[CH]COC(=O)C(N)F + hydrogen atom, [H]; 384
C-C: NCCO[C]=O + N[CH]F; 375
C-H: NCCOC(=O)[C](N)F + hydrogen atom, [H]; 371
C-N: NCCOC(=O)[CH]F + amino radical, [NH2]; 371
C-N: amino radical, [NH2] + [CH2]COC(=O)C(N)F; 364
C-C: [CH2]N + [CH2]OC(=O)C(N)F; 350

### NCCOC(=O)C(N)N

N-H: [NH]C(N)C(=O)OCCN + hydrogen atom, [H]; 425
N-H: [NH]CCOC(=O)C(N)N + hydrogen atom, [H]; 423
C-O: NCC[O] + NC(N)[C]=O; 415
C-H: NC[CH]OC(=O)C(N)N + hydrogen atom, [H]; 414
C-H: N[CH]COC(=O)C(N)N + hydrogen atom, [H]; 372
C-N: amino radical, [NH2] + [CH2]COC(=O)C(N)N; 365
C-C: NCCO[C]=O + N[CH]N; 356
C-C: [CH2]N + [CH2]OC(=O)C(N)N; 348
C-H: NCCOC(=O)[C](N)N + hydrogen atom, [H]; 315
C-N: N[CH]C(=O)OCCN + amino radical, [NH2]; 291

### NCCOC(=O)C(N)O

O-H: NCCOC(=O)C(N)[O] + hydrogen atom, [H]; 459
N-H: [NH]C(O)C(=O)OCCN + hydrogen atom, [H]; 428
C-O: NCC[O] + NC(O)[C]=O; 426
N-H: [NH]CCOC(=O)C(N)O + hydrogen atom, [H]; 424
C-H: NC[CH]OC(=O)C(N)O + hydrogen atom, [H]; 415
C-H: N[CH]COC(=O)C(N)O + hydrogen atom, [H]; 382
C-C: NCCO[C]=O + N[CH]O; 369
C-N: amino radical, [NH2] + [CH2]COC(=O)C(N)O; 365
C-C: [CH2]N + [CH2]OC(=O)C(N)O; 351
C-O: N[CH]C(=O)OCCN + hydroxyl radical, [OH]; 337
C-H: NCCOC(=O)[C](N)O + hydrogen atom, [H]; 331
C-N: NCCOC(=O)[CH]O + amino radical, [NH2]; 318